# Calculated conformers (gas phase, atoms numbered as in the SMILES, hydrogens last, from a machine-learned potential, ±0.4 kJ/mol)

## CC[C@H]1CC[C@@H](F)[C@H](Cc2ccccc2)C1

conformer: shape | relative energy (kJ/mol)
- 1: C1-C2-C3-C4 174°; C6-C8-C9-C10 173°; C8-C9-C10-C11 -74°; C2 on C3 equatorial; F7 on C6 axial; C9 on C8 axial | 0.0
- 2: C1-C2-C3-C4 62°; C6-C8-C9-C10 174°; C8-C9-C10-C11 -73°; C2 on C3 axial; F7 on C6 equatorial; C9 on C8 equatorial | 0.7
- 3: C1-C2-C3-C4 63°; C6-C8-C9-C10 -60°; C8-C9-C10-C11 88°; C2 on C3 axial; F7 on C6 equatorial; C9 on C8 equatorial | 1.1
- 4: C1-C2-C3-C4 174°; C6-C8-C9-C10 59°; C8-C9-C10-C11 -111°; C2 on C3 equatorial; F7 on C6 axial; C9 on C8 axial | 2.0
- 5: C1-C2-C3-C4 63°; C6-C8-C9-C10 61°; C8-C9-C10-C11 -110°; C2 on C3 equatorial; F7 on C6 axial; C9 on C8 axial | 2.0

## O=C(N[C@H]1CCCCO1)[C@H]1CCC[C@]23OCCCC[C@H]2CC[C@@H]13

- 1: O1-C2-N3-C4 -21°; C2-N3-C4-C5 152°; O1-C2-C10-C11 -6°; N3 on C4 equatorial; C2 on C10 axial; O15 on C14 axial; C20 on C14 equatorial; C22 on C23 equatorial | 0.0
- 2: O1-C2-N3-C4 -12°; C2-N3-C4-C5 153°; O1-C2-C10-C11 70°; hydrogen bond N3-H···O15 1.77 Å | 22.1
- 3: O1-C2-N3-C4 -21°; C2-N3-C4-C5 155°; O1-C2-C10-C11 -10° | 28.5
- 4: O1-C2-N3-C4 -15°; C2-N3-C4-C5 89°; O1-C2-C10-C11 -9° | 32.2

## O=C(N[C@H]1CCCCO1)[C@H]1CCC[C@@]23OCCCC[C@@H]2CC[C@H]13

- 1: O1-C2-N3-C4 -17°; C2-N3-C4-C5 155°; O1-C2-C10-C11 -39°; N3 on C4 equatorial; C2 on C10 equatorial; O15 on C14 axial; C20 on C14 equatorial; C22 on C23 equatorial | 0.0
- 2: O1-C2-N3-C4 -3°; C2-N3-C4-C5 83°; O1-C2-C10-C11 -56°; N3 on C4 equatorial; C2 on C10 equatorial; O15 on C14 axial; C20 on C14 equatorial; C22 on C23 equatorial | 2.4
- 3: O1-C2-N3-C4 -4°; C2-N3-C4-C5 92°; O1-C2-C10-C11 100°; N3 on C4 equatorial; C2 on C10 equatorial; O15 on C14 axial; C20 on C14 equatorial; C22 on C23 equatorial | 11.2
- 4: O1-C2-N3-C4 -12°; C2-N3-C4-C5 75°; O1-C2-C10-C11 -49° | 15.2

## CC(=O)NC[C@](N)(O)S

- 1: C1-C2-N4-C5 178°; C2-N4-C5-C6 -80°; N4-C5-C6-N7 -178°; C5-C6-N7-H16 -66°; C5-C6-O8-H18 7°; hydrogen bond O8-H···O3 1.85 Å | 0.0
- 2: C1-C2-N4-C5 -176°; C2-N4-C5-C6 -81°; N4-C5-C6-N7 -172°; C5-C6-N7-H16 179°; C5-C6-O8-H18 -3°; hydrogen bond O8-H···O3 1.83 Å | 0.3
- 3: C1-C2-N4-C5 170°; C2-N4-C5-C6 85°; N4-C5-C6-N7 61°; C5-C6-N7-H16 -67°; C5-C6-O8-H18 -1°; hydrogen bond O8-H···O3 1.84 Å | 1.4
- 4: C1-C2-N4-C5 176°; C2-N4-C5-C6 86°; N4-C5-C6-N7 -74°; C5-C6-N7-H16 17°; C5-C6-O8-H18 121°; hydrogen bond N7-H···O3 2.04 Å | 5.8